**Computed geometry (isolated molecules, Å, at the energy minimum)**

**c1cnc(C[C@H]2SCCCC[C@H]3CNCSC[C@H]32)cn1, C15H23N3S2**

43
c1cnc(C[C@H]2SCCCC[C@H]3CNCSC[C@H]32)cn1
C -1.447 0.072 0.741
H 3.387 3.359 0.985
C -1.772 1.410 0.039
C 4.329 1.635 1.871
N 2.778 1.619 0.061
H -0.920 2.091 0.137
C 3.759 -0.350 0.959
S -0.408 -2.318 2.599
H -1.501 0.306 1.809
H 4.893 2.194 2.605
C 0.603 -0.160 -0.839
H -2.530 -3.270 2.979
H -2.977 2.259 -1.489
H -1.676 2.253 -3.319
H -2.024 -3.495 1.301
C -1.237 1.634 -2.533
H 2.423 -0.190 -1.957
H -0.394 2.212 -2.151
H -3.469 -0.404 0.195
C -2.115 -2.767 2.108
H -2.854 0.528 -1.636
H -1.522 -0.035 -3.871
H 2.286 -1.545 -0.856
H -2.346 -1.655 -0.276
C 0.013 -0.418 0.553
H -0.201 -2.558 0.240
H 3.864 -1.428 0.945
H 0.609 0.198 1.236
H -2.569 1.857 0.637
N -2.997 -1.719 1.694
S -0.335 -1.019 -2.135
C -2.585 -0.954 0.522
H 0.503 0.902 -1.039
N 4.473 0.311 1.870
C -0.739 0.368 -3.227
C 2.911 0.287 0.053
C -2.274 1.428 -1.422
C 2.100 -0.476 -0.954
H 0.117 0.600 -3.860
C 3.489 2.282 0.971
C 0.234 -1.870 0.970
H -3.181 -1.094 2.468
H 1.301 -2.084 1.014

Rotational constants (GHz): 0.351, 0.240, 0.176

**c1cnc(CC[C@H]2CCCc3scnc3N2)nn1, C12H15N5S**

33
c1cnc(CC[C@H]2CCCc3scnc3N2)nn1
H 1.129 -2.760 -0.725
C -2.600 1.179 1.302
N 0.470 1.881 -0.772
N 2.076 -0.762 -1.918
H -3.410 1.331 0.581
H 2.003 -2.486 0.787
N 2.829 -0.136 0.255
H 2.785 0.393 -3.470
C -0.605 1.141 -0.342
H -0.258 -2.395 1.404
C 0.586 2.965 -0.059
C 3.551 1.044 -1.555
C 2.800 0.232 -2.400
C 0.060 -1.583 0.746
H 1.372 3.691 -0.201
N 3.557 0.859 -0.242
H -0.214 -0.200 -1.737
C -1.320 1.671 0.701
C 2.128 -0.904 -0.582
H -3.513 -0.519 2.215
H -2.842 1.785 2.176
C -1.097 -1.263 -0.206
H -2.624 -2.268 0.879
S -0.583 3.150 1.174
H -3.220 -1.027 -0.213
C -2.576 -0.294 1.702
H 4.156 1.857 -1.928
N -0.894 -0.050 -1.006
C -2.443 -1.252 0.521
H -1.775 -0.464 2.424
H -1.153 -2.069 -0.942
H 0.276 -0.724 1.385
C 1.352 -2.023 0.046

Rotational constants (GHz): 0.602, 0.368, 0.267

**c1cnc(CCCc2ccc3c(c2)CCC3)cn1, C16H18N2**

36
c1cnc(CCCc2ccc3c(c2)CCC3)cn1
C -0.465 0.403 3.240
H -1.204 -1.506 4.056
C 0.867 1.728 1.419
H 3.186 -0.312 -1.808
C -2.305 -1.359 -1.224
H 0.747 2.687 1.906
H -3.571 -0.830 0.436
C 1.369 -0.087 -2.929
C -2.825 -0.495 -0.272
H 0.430 -2.671 2.174
H 0.294 1.797 -2.858
H 1.094 -1.134 -2.787
H 1.938 2.539 -0.257
N -1.381 -0.974 -2.105
H 2.716 1.357 -2.073
N -2.435 0.779 -0.191
H -1.115 -1.991 1.680
H -0.345 0.631 -4.009
C -1.516 1.160 -1.074
H -0.113 1.017 4.068
C 1.187 -0.738 0.134
H 1.890 -0.026 -3.885
C 0.521 -0.656 1.346
C 1.691 0.423 -0.462
H -1.178 2.187 -1.016
C 0.349 0.574 1.984
C -0.151 -1.751 2.136
H 0.543 -1.287 4.125
C -0.346 -1.105 3.519
C 2.330 0.366 -1.825
H -1.503 0.682 3.038
C 1.537 1.642 0.198
H -2.639 -2.387 -1.281
H 1.298 -1.692 -0.368
C 0.078 0.737 -3.008
C -0.973 0.295 -2.028

Rotational constants (GHz): 0.632, 0.427, 0.331

**c1cnc(CCCc2cnsn2)cn1, C9H10N4S**

24
c1cnc(CCCc2cnsn2)cn1
H -1.577 2.672 1.820
H 0.053 -0.220 -2.374
H -3.377 0.954 2.050
N -2.735 -0.151 0.428
C 1.683 0.556 -1.176
C 0.922 -0.817 1.632
H 2.388 0.859 -1.950
H 0.173 1.535 -2.348
N 0.470 -2.502 0.153
C -1.635 1.835 1.137
H -1.862 -1.057 -1.206
H 1.777 1.278 -0.363
H 2.068 -1.540 -1.540
C -1.808 -0.216 -0.526
H 3.098 -0.815 -0.314
N 0.049 -1.477 2.369
H 1.375 0.087 2.010
C 2.077 -0.845 -0.701
C 1.169 -1.396 0.354
C -0.789 0.729 -0.656
C 0.258 0.639 -1.732
C -2.639 0.883 1.263
N -0.708 1.767 0.183
S -0.429 -2.760 1.486

Rotational constants (GHz): 0.854, 0.692, 0.482

**c1cnc(CCCc2ncco2)cn1, C10H11N3O**

25
c1cnc(CCCc2ncco2)cn1
C -1.384 2.783 -1.854
C -0.823 0.008 1.499
H 0.099 1.909 1.946
H -1.607 -1.824 0.700
H 2.487 -3.763 1.336
H -1.356 -0.569 -0.516
N 2.299 -1.813 -1.389
H -1.823 0.317 1.809
H -1.448 2.933 -2.916
C 2.079 -3.047 0.633
N 0.890 -2.522 0.928
H 0.711 -0.545 -1.775
O -1.668 2.856 0.323
C -2.113 3.351 -0.872
N -0.459 1.912 -1.285
H 0.975 0.959 0.748
H -2.910 4.067 -0.836
C 2.776 -2.702 -0.517
C 1.111 -1.287 -1.094
C -0.671 1.999 -0.011
C -0.935 -1.029 0.379
H 3.737 -3.146 -0.739
C -0.018 1.247 1.089
C 0.395 -1.641 0.053
H -0.343 -0.456 2.361

Rotational constants (GHz): 1.757, 0.376, 0.334

**c1cnc(CCN2CC[C@H]3N[C@H]4CCCS[C@H]4CC[C@H]3C2)cn1, C18H28N4S**

51
c1cnc(CCN2CC[C@H]3N[C@H]4CCCS[C@H]4CC[C@H]3C2)cn1
H -3.453 0.202 -1.106
H 2.595 -0.265 2.624
C 1.748 5.595 1.989
C -1.104 -2.172 -2.116
C -1.964 -0.524 0.285
H 1.492 0.976 3.234
H 4.071 1.570 1.724
S -3.607 -2.006 -3.252
N 1.468 0.797 1.173
C 1.488 0.410 -1.226
H 3.510 3.456 0.321
N 2.440 5.096 0.962
N 0.056 -1.602 -1.405
C 0.182 0.134 1.289
C -1.429 -3.530 -1.504
H 2.352 -0.898 0.269
H -2.077 -4.521 -3.302
C 2.948 3.880 1.144
H -2.620 -5.292 -1.814
H -2.521 -0.058 1.102
C -0.692 0.290 0.044
H -2.048 -0.387 -2.813
C -3.782 -3.588 -2.401
H -0.497 -4.097 -1.435
C 2.193 0.743 2.432
H -0.426 0.281 -2.091
C -2.929 -0.729 -0.883
H -3.700 -1.425 -0.545
C 1.575 4.885 3.169
N 2.087 3.666 3.347
H 3.813 1.691 3.461
C 0.067 -0.152 -1.223
H -0.347 0.547 2.150
H 0.156 -2.061 -0.510
H -0.806 -2.345 -3.156
C 3.322 1.769 2.490
H 0.325 -0.946 1.494
H 1.438 1.488 -1.397
H 2.038 -0.045 -2.049
H 3.209 0.627 0.032
C -2.458 -4.326 -2.297
C 2.216 0.183 0.084
H -4.507 -4.151 -2.987
H -1.666 -1.506 0.661
H -1.793 -3.388 -0.481
H 1.014 5.307 3.992
C -2.332 -1.244 -2.204
C 2.780 3.157 2.327
H 1.323 6.581 1.866
H -4.212 -3.428 -1.410
H -0.935 1.352 -0.059

Rotational constants (GHz): 0.652, 0.096, 0.092